Acidities of FC(F)(F)OCN=CS (computed, gas phase, 298.15 K, ±2 kJ/mol)

ion formed	atom	deprotonation enthalpy (kJ/mol)
FC(F)(F)OCN=C[S-]	S	1357.7